# Bond dissociation enthalpies, computed (isolated molecules, 298.15 K, ±1.8 kJ/mol)

## CSC(C)CCN

| bond | radicals formed | bond dissociation enthalpy (kJ/mol) |
| --- | --- | --- |
| C-H | [CH2]C(CCN)SC + [H] | 421 |
| N-H | CSC(C)CC[NH] + [H] | 418 |
| C-H | CSC(C)[CH]CN + [H] | 409 |
| C-H | [CH2]SC(C)CCN + [H] | 394 |
| C-H | CSC(C)C[CH]N + [H] | 387 |
| C-H | CS[C](C)CCN + [H] | 386 |
| C-N | [CH2]CC(C)SC + [NH2] | 359 |
| C-C | C[CH]SC + [CH2]CN | 345 |
| C-C | CS[CH]CCN + [CH3] | 342 |
| C-C | [CH2]C(C)SC + [CH2]N | 340 |
| C-S | [CH3] + CC([S])CCN | 307 |
| C-S | C[S] + C[CH]CCN | 301 |

## CSC(C)CCO

| bond | radicals formed | bond dissociation enthalpy (kJ/mol) |
| --- | --- | --- |
| O-H | CSC(C)CC[O] + [H] | 442 |
| C-H | [CH2]C(CCO)SC + [H] | 421 |
| C-H | CSC(C)[CH]CO + [H] | 409 |
| C-O | [CH2]CC(C)SC + [OH] | 400 |
| C-H | [CH2]SC(C)CCO + [H] | 395 |
| C-H | CSC(C)C[CH]O + [H] | 394 |
| C-H | CS[C](C)CCO + [H] | 387 |
| C-C | [CH2]C(C)SC + [CH2]O | 362 |
| C-C | C[CH]SC + [CH2]CO | 349 |
| C-C | CS[CH]CCO + [CH3] | 344 |
| C-S | [CH3] + CC([S])CCO | 311 |
| C-S | C[S] + C[CH]CCO | 305 |

## CSC(C)CF

| bond | radicals formed | bond dissociation enthalpy (kJ/mol) |
| --- | --- | --- |
| C-F | [CH2]C(C)SC + [F] | 469 |
| C-H | [CH2]C(CF)SC + [H] | 426 |
| C-H | CSC(C)[CH]F + [H] | 413 |
| C-H | [CH2]SC(C)CF + [H] | 392 |
| C-H | CS[C](C)CF + [H] | 385 |
| C-C | C[CH]SC + [CH2]F | 354 |
| C-C | CS[CH]CF + [CH3] | 346 |
| C-S | [CH3] + CC([S])CF | 309 |
| C-S | C[S] + C[CH]CF | 303 |